**Bond dissociation enthalpy by substituent, calculated (isolated molecules, 298.15 K, ±2 kJ/mol)**

| substituent | molecule | product | bond dissociation enthalpy (kJ/mol) |
| --- | --- | --- | --- |
| chloro | FCCC(Cl)Cl | FCC[C](Cl)Cl + [H] | 401 |
| methyl | CC(Cl)CCF | C[C](Cl)CCF + [H] | 404 |
| isopropyl | CC(C)C(Cl)CCF | CC(C)[C](Cl)CCF + [H] | 404 |
| H | FCCCCl | FCC[CH]Cl + [H] | 411 |
| difluoromethyl | FCCC(Cl)C(F)F | FCC[C](Cl)C(F)F + [H] | 411 |
| acetoxy | CC(=O)OC(Cl)CCF | CC(=O)O[C](Cl)CCF + [H] | 419 |

| substituent | molecule | product | bond dissociation enthalpy (kJ/mol) |
| --- | --- | --- | --- |
| vinyl | C=CCCCOC(C)=O | [CH2]C=C + [CH2]COC(C)=O | 318 |
| cyano | CC(=O)OCCCC#N | [CH2]COC(C)=O + [CH2]C#N | 353 |
| cyclopropyl | CC(=O)OCCCC1CC1 | [CH2]COC(C)=O + [CH2]C1CC1 | 367 |
| allyl | C=CCCCCOC(C)=O | [CH2]CC=C + [CH2]COC(C)=O | 379 |
| carboxymethyl | CC(=O)OCCCCC(=O)O | [CH2]COC(C)=O + [CH2]CC(=O)O | 379 |
| H | CCCOC(C)=O | [CH3] + [CH2]COC(C)=O | 380 |
| fluoromethyl | CC(=O)OCCCCF | [CH2]COC(C)=O + [CH2]CF | 383 |
| fluoro | CC(=O)OCCCF | [CH2]COC(C)=O + [CH2]F | 390 |